# Conformers of N[C@@H]1[C@@H](/C=N\O)[C@H](S(N)(=O)=O)SC[C@H]1O, calculated (gas phase, atoms numbered as in the SMILES, hydrogens last, from a machine-learned potential, ±0.1 kcal/mol)

conformer: shape, energy above the lowest (kcal/mol)
1: H16-N1-C2-C3 -76°; C2-C3-C4-N5 -97°; C4-N5-O6-H21 -178°; C3-C7-S8-N9 -48°; C7-S8-N9-H23 -116°; N1 on C2 equatorial; C4 on C3 equatorial; S8 on C7 equatorial; O15 on C14 equatorial; hydrogen bond O15-H···N1 2.14 Å, 0.00
2: H16-N1-C2-C3 50°; C2-C3-C4-N5 55°; C4-N5-O6-H21 178°; C3-C7-S8-N9 174°; C7-S8-N9-H23 -133°, 0.70
3: H16-N1-C2-C3 43°; C2-C3-C4-N5 -95°; C4-N5-O6-H21 -173°; C3-C7-S8-N9 -177°; C7-S8-N9-H23 105°; N1 on C2 equatorial; C4 on C3 equatorial; S8 on C7 equatorial; O15 on C14 equatorial; hydrogen bond O15-H···N1 2.13 Å, 0.71
4: H16-N1-C2-C3 -72°; C2-C3-C4-N5 61°; C4-N5-O6-H21 175°; C3-C7-S8-N9 -156°; C7-S8-N9-H23 68°; N1 on C2 equatorial; C4 on C3 equatorial; S8 on C7 equatorial; O15 on C14 equatorial; hydrogen bond O15-H···N1 2.14 Å, 1.58
5: H16-N1-C2-C3 -72°; C2-C3-C4-N5 61°; C4-N5-O6-H21 176°; C3-C7-S8-N9 -165°; C7-S8-N9-H23 -120°; N1 on C2 equatorial; C4 on C3 equatorial; S8 on C7 equatorial; O15 on C14 equatorial; hydrogen bond O15-H···N1 2.14 Å, 2.18